Conformers, calculated (isolated molecules, atoms numbered as in the SMILES, hydrogens last, machine-learned potential, ±0.1 kcal/mol):

**NCC(=O)/N=C\c1ccc(F)cc1**

conformer: shape | relative energy (kcal/mol)
1: H14-N1-C2-C3 -56°; N1-C2-C3-O4 4°; C2-C3-N5-C6 89°; N5-C6-C7-C8 -157° | 0.00
2: H14-N1-C2-C3 -162°; N1-C2-C3-O4 30°; C2-C3-N5-C6 97°; N5-C6-C7-C8 -9° | 0.30

**NCC(=O)/N=C\c1cccs1**

1: H12-N1-C2-C3 -62°; N1-C2-C3-O4 -7°; C2-C3-N5-C6 -92°; N5-C6-C7-C8 -18° | 0.00
2: H12-N1-C2-C3 -160°; N1-C2-C3-O4 25°; C2-C3-N5-C6 89°; N5-C6-C7-C8 -2° | 0.25

**NC/C=N\C(=O)CC1CCC1**

1: H12-N1-C2-C3 170°; N1-C2-C3-N4 96°; C3-N4-C5-O6 -59°; N4-C5-C7-C8 -52°; C5-C7-C8-C9 -172° | 0.00
2: H12-N1-C2-C3 57°; N1-C2-C3-N4 -89°; C3-N4-C5-O6 67°; N4-C5-C7-C8 -171°; C5-C7-C8-C9 176° | 0.10
3: H12-N1-C2-C3 -76°; N1-C2-C3-N4 134°; C3-N4-C5-O6 69°; N4-C5-C7-C8 65°; C5-C7-C8-C9 174° | 0.59
4: H12-N1-C2-C3 -61°; N1-C2-C3-N4 -89°; C3-N4-C5-O6 65°; N4-C5-C7-C8 175°; C5-C7-C8-C9 -172° | 0.71
5: H12-N1-C2-C3 -170°; N1-C2-C3-N4 166°; C3-N4-C5-O6 77°; N4-C5-C7-C8 167°; C5-C7-C8-C9 -69° | 1.30

**NC/C=N/C(=O)CCO**

1: H10-N1-C2-C3 -56°; N1-C2-C3-N4 119°; C3-N4-C5-O6 -52°; N4-C5-C7-C8 179°; C5-C7-C8-O9 62°; hydrogen bond O9-H···O6 2.20 Å | 0.00
2: H10-N1-C2-C3 -56°; N1-C2-C3-N4 118°; C3-N4-C5-O6 44°; N4-C5-C7-C8 -54°; C5-C7-C8-O9 73°; hydrogen bond O9-H···N4 2.06 Å | 0.66
3: H10-N1-C2-C3 -58°; N1-C2-C3-N4 3°; C3-N4-C5-O6 60°; N4-C5-C7-C8 151°; C5-C7-C8-O9 -70° | 0.74
4: H10-N1-C2-C3 169°; N1-C2-C3-N4 -161°; C3-N4-C5-O6 56°; N4-C5-C7-C8 -173°; C5-C7-C8-O9 -63°; hydrogen bond O9-H···O6 2.16 Å | 0.98
5: H10-N1-C2-C3 57°; N1-C2-C3-N4 0°; C3-N4-C5-O6 -1°; N4-C5-C7-C8 -179°; C5-C7-C8-O9 -180° | 2.38

**NC/C=N\C(=O)CCO**

1: H10-N1-C2-C3 175°; N1-C2-C3-N4 6°; C3-N4-C5-O6 69°; N4-C5-C7-C8 118°; C5-C7-C8-O9 -69°; hydrogen bond N1-H···O6 2.23 Å; hydrogen bond O9-H···N1 1.92 Å | 0.00
2: H10-N1-C2-C3 -78°; N1-C2-C3-N4 8°; C3-N4-C5-O6 80°; N4-C5-C7-C8 169°; C5-C7-C8-O9 66°; hydrogen bond O9-H···O6 2.09 Å | 0.92
3: H10-N1-C2-C3 72°; N1-C2-C3-N4 50°; C3-N4-C5-O6 66°; N4-C5-C7-C8 150°; C5-C7-C8-O9 -73°; hydrogen bond O9-H···N1 2.01 Å | 3.20
4: H10-N1-C2-C3 168°; N1-C2-C3-N4 96°; C3-N4-C5-O6 -59°; N4-C5-C7-C8 60°; C5-C7-C8-O9 -72°; hydrogen bond O9-H···N4 2.09 Å | 3.68
5: H10-N1-C2-C3 58°; N1-C2-C3-N4 -91°; C3-N4-C5-O6 59°; N4-C5-C7-C8 -58°; C5-C7-C8-O9 72°; hydrogen bond O9-H···N4 2.08 Å | 3.88

**NC/C=N/C(=O)CCl**

1: H9-N1-C2-C3 57°; N1-C2-C3-N4 -3°; C3-N4-C5-O6 -62°; N4-C5-C7-Cl8 -54° | 0.00
2: H9-N1-C2-C3 -35°; N1-C2-C3-N4 12°; C3-N4-C5-O6 53°; N4-C5-C7-Cl8 58° | 1.05
3: H9-N1-C2-C3 -74°; N1-C2-C3-N4 129°; C3-N4-C5-O6 -62°; N4-C5-C7-Cl8 -58° | 1.31
4: H9-N1-C2-C3 -55°; N1-C2-C3-N4 117°; C3-N4-C5-O6 -64°; N4-C5-C7-Cl8 -58° | 1.42